## Calculated isomers (isolated molecules, 298.15 K)

### C12H9N9 (±0.013 eV)

{"isomer": "C(=N/[C@H]1CNc2cnncc21)/c1ncnc2cnnnc12", "relative_enthalpy_ev": 0.022}
{"isomer": "C(=N\\[C@H]1CNc2cnncc21)/c1ncnc2cnnnc12", "relative_enthalpy_ev": 0.000}

### C8H14O3 (±0.02 eV)

{"isomer": "CO[C@H]1CCC(=O)[C@H](CO)C1", "relative_enthalpy_ev": 1.124}
{"isomer": "CO[C@H]1CCC(=O)[C@H](OC)C1", "relative_enthalpy_ev": 1.667}
{"isomer": "CC(C)(C)[C@H]1C[C@H](O)OC1=O", "relative_enthalpy_ev": 0.000}
{"isomer": "CC(C)[C@H]1C[C@@H](CO)C(=O)O1", "relative_enthalpy_ev": 0.244}

### C16H28O2 (±0.012 eV)

{"isomer": "O[C@H]([C@H]1CCOC1)[C@H]1CC[C@H]2CCCCC[C@H]2C1", "relative_enthalpy_ev": 0.106}
{"isomer": "O[C@H]([C@H]1CCOC1)[C@H]1CC[C@@H]2CCCCC[C@@H]2C1", "relative_enthalpy_ev": 0.193}
{"isomer": "O[C@H]([C@H]1CCOC1)[C@@H]1CC[C@H]2CCCCC[C@H]2C1", "relative_enthalpy_ev": 0.057}
{"isomer": "O[C@H]([C@H]1CCOC1)[C@H]1CC[C@@H]2CCCCC[C@H]2C1", "relative_enthalpy_ev": 0.000}

### C12H10F3N3OS (±0.013 eV)

{"isomer": "CS/C(=N\\O)c1cc2cnc(C(F)(F)F)nc2cc1C", "relative_enthalpy_ev": 0.116}
{"isomer": "CS/C(=N/O)c1cc2cnc(C(F)(F)F)nc2cc1C", "relative_enthalpy_ev": 0.000}

### C9H14O2S (±0.01 eV)

{"isomer": "C=C[C@H](S)C[C@H](C=C)OC(C)=O", "relative_enthalpy_ev": 0.030}
{"isomer": "C=C[C@H](S)C[C@@H](C=C)OC(C)=O", "relative_enthalpy_ev": 0.000}

### C7H8N2 (±0.008 eV)

{"isomer": "N#C[C@H]1CCC[C@H]1C#N", "relative_enthalpy_ev": 0.053}
{"isomer": "N#C[C@H]1CCC[C@@H]1C#N", "relative_enthalpy_ev": 0.000}

### C8H14O2S (±0.009 eV)

{"isomer": "CS[C@H]1C[C@@H](CO)CCC1=O", "relative_enthalpy_ev": 0.080}
{"isomer": "CS[C@H]1C[C@H](CO)CCC1=O", "relative_enthalpy_ev": 0.000}

### C10H13N3S (±0.01 eV)

{"isomer": "C[C@H]1Nc2ncc(S)nc2[C@H]2CC[C@H]12", "relative_enthalpy_ev": 0.440}
{"isomer": "C[C@H]1Nc2ncc(S)nc2[C@@H]2CC[C@H]12", "relative_enthalpy_ev": 0.029}
{"isomer": "C[C@H]1Nc2ncc(S)nc2[C@H]2CC[C@@H]12", "relative_enthalpy_ev": 0.000}
{"isomer": "C[C@H]1Nc2ncc(S)nc2[C@@H]2CC[C@@H]12", "relative_enthalpy_ev": 0.466}